Calculated bonds broken and formed (gas phase, 298.15 K, bond dissociation enthalpies in kJ/mol, machine-learned potential, ±1.8 kJ/mol)

CC(C)C(C)C + C -> CC + CCC(C)C
Broken: C-C in CC(C)C(C)C 365, C-H in C 438
Formed: C-C in CC 377, C-H in CCC(C)C 413
ΔH = 803 - 790 = 13 kJ/mol